**Effects of one substituent (computed, gas phase, 298.15 K, ±0.6 kcal/mol)**

Bond dissociation enthalpy:

| substituent | molecule | product | bond dissociation enthalpy (kcal/mol) |
| --- | --- | --- | --- |
| tert-butyl | CC(C)(C)c1cccc(C(=O)NCC=O)c1 | CC(C)(C)c1c[c]cc(C(=O)NCC=O)c1 + [H] | 112.6 |
| aminomethyl | NCc1cccc(C(=O)NCC=O)c1 | NCc1c[c]cc(C(=O)NCC=O)c1 + [H] | 112.7 |
| amino | Nc1cccc(C(=O)NCC=O)c1 | Nc1c[c]cc(C(=O)NCC=O)c1 + [H] | 112.7 |
| isopropyl | CC(C)c1cccc(C(=O)NCC=O)c1 | CC(C)c1c[c]cc(C(=O)NCC=O)c1 + [H] | 112.7 |
| H | O=CCNC(=O)c1ccccc1 | O=CCNC(=O)c1c[c]ccc1 + [H] | 112.8 |
| acetyl | CC(=O)c1cccc(C(=O)NCC=O)c1 | CC(=O)c1c[c]cc(C(=O)NCC=O)c1 + [H] | 113.0 |
| methoxycarbonyl | COC(=O)c1cccc(C(=O)NCC=O)c1 | COC(=O)c1c[c]cc(C(=O)NCC=O)c1 + [H] | 113.1 |
| carboxy | O=CCNC(=O)c1cccc(C(=O)O)c1 | O=CCNC(=O)c1c[c]cc(C(=O)O)c1 + [H] | 113.2 |

| substituent | molecule | product | bond dissociation enthalpy (kcal/mol) |
| --- | --- | --- | --- |
| H | OCCCc1ccccc1 | OCCCc1cc[c]cc1 + [H] | 112.5 |
| aminomethyl | NCc1cccc(CCCO)c1 | NCc1[c]ccc(CCCO)c1 + [H] | 112.7 |
| benzyl | OCCCc1cccc(Cc2ccccc2)c1 | OCCCc1cc[c]c(Cc2ccccc2)c1 + [H] | 112.8 |
| methoxy | COc1cccc(CCCO)c1 | COc1[c]ccc(CCCO)c1 + [H] | 112.9 |
| mercapto | OCCCc1cccc(S)c1 | OCCCc1cc[c]c(S)c1 + [H] | 113.0 |
| trifluoromethyl | OCCCc1cccc(C(F)(F)F)c1 | OCCCc1cc[c]c(C(F)(F)F)c1 + [H] | 114.4 |
| acetoxy | CC(=O)Oc1cccc(CCCO)c1 | CC(=O)Oc1[c]ccc(CCCO)c1 + [H] | 115.0 |
| fluoro | OCCCc1cccc(F)c1 | OCCCc1cc[c]c(F)c1 + [H] | 115.4 |

Deprotonation enthalpy:

| substituent | molecule | product | deprotonation enthalpy (kcal/mol) |
| --- | --- | --- | --- |
| nitro | CC(=O)Nc1cccc2cc([N+](=O)[O-])[nH]c12 | CC(=O)Nc1cccc2cc([N+](=O)[O-])[n-]c12 | 325.0 |
| fluoro | CC(=O)Nc1cccc2cc(F)[nH]c12 | CC(=O)Nc1cccc2cc(F)[n-]c12 | 332.6 |
| acetamido | CC(=O)Nc1cc2cccc(NC(C)=O)c2[nH]1 | CC(=O)Nc1cc2cccc(NC(C)=O)c2[n-]1 | 332.7 |
| acetoxy | CC(=O)Nc1cccc2cc(OC(C)=O)[nH]c12 | CC(=O)Nc1cccc2cc(OC(C)=O)[n-]c12 | 334.9 |
| hydroxymethyl | CC(=O)Nc1cccc2cc(CO)[nH]c12 | CC(=O)Nc1cccc2cc(CO)[n-]c12 | 335.5 |
| mercapto | CC(=O)Nc1cccc2cc(S)[nH]c12 | CC(=O)Nc1cccc2cc(S)[n-]c12 | 335.9 |
| methoxy | COc1cc2cccc(NC(C)=O)c2[nH]1 | COc1cc2cccc(NC(C)=O)c2[n-]1 | 338.5 |
| dimethylamino | CC(=O)Nc1cccc2cc(N(C)C)[nH]c12 | CC(=O)Nc1cccc2cc(N(C)C)[n-]c12 | 340.4 |